# Computed tautomeric equilibria (gas phase, 298.15 K, ±0.6 kcal/mol)

tautomer A: tautomer B, ΔH (A to B) (kcal/mol), ΔG (A to B) (kcal/mol), B at equilibrium (%)
COC(=O)c1c[nH]c(=O)nc1N: COC(=O)c1cnc(=O)[nH]c1N, 4.1, 3.8, <1
COC(=O)c1c[nH]c(=O)nc1N: COC(=O)C1C=NC(=O)N=C1N, 28.7, 28.4, <1
COC(=O)c1c[nH]c(=O)nc1N: COC(=O)c1cnc(O)[nH]c1=N, 15.6, 15.7, <1
CC(=O)NN1CCOC(C(C)C)C1: CC(O)=NN1CCOC(C(C)C)C1, 9.3, 9.9, <1
CC(=O)NN1CCOC(C(C)C)C1: C=C(O)NN1CCOC(C(C)C)C1, 21.7, 22.6, <1
C=C(C)CC(=O)Oc1ccccc1: C=C(C)C=C(O)Oc1ccccc1, 21.0, 21.3, <1
O=C(O)CNC(=O)OCc1ccccc1: OC(O)=CN=C(O)OCc1ccccc1, 37.3, 37.5, <1
O=C(O)CNC(=O)OCc1ccccc1: O=C(NC=C(O)O)OCc1ccccc1, 20.4, 20.8, <1
O=C(O)CNC(=O)OCc1ccccc1: O=C(O)CN=C(O)OCc1ccccc1, 17.4, 17.7, <1